**Enthalpies of isomers, calculated (isolated molecules, 298.15 K)**

**C9H15NO2Si (±0.01 eV)**

isomer: enthalpy above the lowest of these (eV)
C[Si](C)(C)/C(O)=C/C(=O)CCC#N: 0.000
C[Si](C)(C)/C(O)=C\C(=O)CCC#N: 0.310

**C18H23N3O2 (±0.04 eV)**

CCc1c(C(=O)Nc2c[nH]c(C(C)=O)n2)cccc1C(C)(C)C: 0.000
O=C(Nc1[nH]cc2c1CCCCC2)[C@H]1CCCc2ncoc2C1: 0.425
CC(=O)N[C@]1(OCc2cccc3cccnc23)CCCCNC1: 0.639
O=C(OC1CCCCC1)c1ccccc1CCCc1c[nH]nn1: 1.069
C#C[C@H]1N[C@H](Oc2cccc3c2CN(C)CC3)CC[C@H]1C(N)=O: 2.359
ON[C@]1(/C=N/c2ccc3ccoc3c2)CCN[C@H]2CCCC[C@@H]21: 2.901
C#C[C@]1(C)[C@H](N)[C@H](CC)C[C@H]([N+](=O)[O-])[C@H]1/N=C/c1ccccc1: 5.052
C#C[C@]1(NCN2CC2)CC[C@@H]2N[C@@]21COc1cccc(CO)c1: 5.545

**C4H6N2S (±0.014 eV)**

CSc1c[nH]cn1: 0.000
NCc1ccsn1: 0.099
Cc1cc(S)n[nH]1: 0.269
CNc1ccns1: 0.321
CCc1csnn1: 0.638

**C14H13N3O4S (±0.014 eV)**

O=C(/C=C/c1nnoc1C(=O)NCCO)Sc1ccccc1: 0.000
O=C(/C=C\c1nnoc1C(=O)NCCO)Sc1ccccc1: 0.204